**Computed geometry (gas phase, Å, at the energy minimum)**

C=C[C@@H](OC/C=C/N(C)C)[Si](C)(C)C, C11H23NOSi:

Rotational constants (GHz): 0.870, 0.302, 0.269

37
C11H23NOSi
H 1.1685 1.9865 -0.8303
H 3.9244 -0.8188 2.1073
H 4.2476 -1.2245 -1.6693
C -3.6357 1.1940 0.7424
H -1.4502 0.4852 -2.7165
H -3.9118 1.8032 -0.1192
C -1.3247 2.4966 -2.1479
H -0.2353 -0.2459 -0.7194
O -0.4587 1.5081 0.3662
C 2.5060 -0.1191 -0.1455
C -1.2542 1.1860 -1.9107
H -4.1864 -1.8298 -0.5392
H -4.5514 0.8107 1.1950
C -0.9601 0.5696 -0.5800
H 2.5224 0.1428 -1.1987
C 3.3728 -1.5875 1.5499
C -1.9246 -1.1638 1.7182
Si -2.5000 -0.1912 0.2332
H 1.7495 0.4107 1.7604
H 2.3885 -1.6984 2.0008
H -3.7205 -0.7519 -1.8527
H -2.6576 -2.0795 -1.3773
C 4.4500 -1.4346 -0.6213
H 5.2597 -0.7752 -0.2853
H -1.1388 3.2109 -1.3578
H -3.1394 1.8415 1.4652
H 3.9026 -2.5331 1.6394
H -1.3692 -0.5164 2.3974
H -2.7671 -1.5892 2.2655
H -1.5663 2.8733 -3.1309
C -3.3410 -1.3168 -1.0004
H 1.1201 2.6644 0.8049
C 0.9430 1.7643 0.2174
H 4.7863 -2.4660 -0.5352
N 3.2365 -1.2551 0.1512
C 1.7837 0.6325 0.7019
H -1.2688 -1.9839 1.4213

C=C[C@@H](OC/C=C\N(C)C)[Si](C)(C)C, C11H23NOSi:

Rotational constants (GHz): 0.830, 0.369, 0.310

37
C11H23NOSi
H -0.0168 2.5334 3.9824
H -2.2805 -0.6678 2.0301
H 1.8213 -0.7147 3.2662
H 0.9592 2.0439 -0.5241
H 2.2272 0.8242 -0.5932
H 0.9456 1.3164 4.8409
C -0.4869 -1.6871 1.2556
C -0.7256 -0.6147 -0.8752
H 1.9494 -1.6373 -2.3886
H -0.0993 1.7559 -4.0467
C 1.7157 0.0699 2.5068
H 1.7221 2.4261 3.6992
H -1.3238 0.1589 -0.3729
H 2.0978 2.0325 -1.8761
N 0.5908 0.9393 2.7814
H -1.3951 0.5767 -3.8335
H -3.4403 -0.5238 -1.3317
C 1.3723 -1.0207 -3.0784
H 0.7210 -1.6778 -3.6562
C -0.7017 1.2306 -3.3038
H -1.4187 1.1375 3.1084
C -1.2002 -0.6142 2.0238
H 1.6056 -0.3856 1.5276
Si 0.3878 0.2574 -2.1407
C 1.5248 1.3980 -1.1979
H 2.6236 0.6708 2.5092
H 0.3071 -2.1555 1.8325
C 0.8206 1.8461 3.8885
H -1.2883 1.9762 -2.7649
C -2.9535 -1.4265 -1.6792
H 2.0684 -0.5470 -3.7726
C -0.6973 0.4694 2.6523
H -1.2073 -2.4641 0.9887
C -1.6459 -1.6157 -1.4944
H -1.1791 -2.5329 -1.8408
O 0.1650 -1.2205 0.0657
H -3.5650 -2.1573 -2.1884

NC[C@@H](O)C(=O)O, C3H7NO3:

Rotational constants (GHz): 3.596, 2.505, 1.568

14
C3H7NO3
C 0.0125 -0.4484 0.9404
O -0.3703 -0.4428 -1.9319
H 0.7803 -1.2053 0.7863
O 1.4642 0.8143 -2.0206
H 0.0589 -0.1308 1.9826
C 0.3174 0.7594 0.0618
O 1.4524 1.4157 0.5446
H 1.9979 1.5938 -0.2344
H -1.4075 -1.9395 0.9266
N -1.2878 -1.0103 0.5492
H -2.0434 -0.4439 0.9124
H -0.9517 -0.7667 -1.2017
C 0.5302 0.3738 -1.4002
H -0.5531 1.4306 0.0849

CO[C@@H]1C[C@@H](COc2cccc3c2CCCC3)[C@@H]1/C(Br)=N\O, C17H22BrNO3:

Rotational constants (GHz): 0.366, 0.113, 0.103

44
C17H22BrNO3
H -2.3909 2.7553 1.0296
H 0.1803 -4.1829 3.1968
C 0.0164 -1.6366 -1.5458
C 0.4202 -2.4981 -2.7352
H -0.3229 -5.5271 -1.2828
H 0.2867 -5.4932 1.1058
C 0.6407 2.4788 0.5179
H -0.9986 -1.2547 -1.6944
H -1.3390 -3.7213 -2.5937
H 0.7033 0.3502 2.5663
H -0.3721 2.5548 2.4407
C -0.2113 0.4843 1.9806
C 1.8667 3.2251 0.9166
C -0.2562 -3.8585 -2.6607
H -1.0651 0.1846 2.5963
C -0.5191 3.2885 -0.1019
H -0.0591 -4.4429 -3.5598
H 0.6564 -0.7561 -1.4767
H 1.2831 -4.9059 -1.5971
H -2.5631 4.9026 0.2024
Br 2.3645 3.2898 2.7343
H -1.5055 5.4970 -1.0971
H 0.9289 1.6917 -0.1810
H 0.1678 -1.9847 -3.6634
H 2.8764 4.1987 -1.6761
O -0.1564 -0.3121 0.8088
C 0.0297 -2.2930 2.1976
H -0.0261 -1.7316 3.1169
C 0.1678 -3.7746 -0.1754
C 0.2084 -4.4144 1.0691
C -0.0197 -1.6605 0.9632
C 0.1464 -3.6825 2.2392
H -1.7693 1.4879 -0.0638
C -0.3555 1.9211 1.5551
H 1.5043 -2.6412 -2.7324
C 0.0643 -2.3870 -0.2378
C 0.2432 -4.6066 -1.4335
C -1.4985 2.3146 0.5906
H -1.5330 6.3219 0.4783
C -1.5927 5.3568 -0.0158
N 2.6622 3.8320 0.1316
O 2.2103 3.7014 -1.1959
O -0.5289 4.5711 0.4739
H -0.5447 3.3571 -1.1910

CO[C@@H]1C[C@H](COc2cccc3c2CCCC3)[C@@H]1/C(Br)=N/O, C17H22BrNO3:

Rotational constants (GHz): 0.349, 0.159, 0.134

44
C17H22BrNO3
H -0.7376 -0.4704 -2.2090
C -1.2632 -3.9521 -1.4910
H 2.0661 3.7898 3.3278
H -0.0089 -2.9344 -2.9173
H 0.0891 3.8242 2.1397
N 1.2998 0.1223 -0.4824
C -1.2571 -0.7437 0.5582
H 3.6553 3.8280 2.5304
H 1.2290 3.1367 -1.3084
H -1.4096 1.9065 1.8501
H -0.7622 -4.5250 1.0964
H 0.1171 4.7954 0.6514
Br 3.6280 1.3777 -1.4087
C 1.8688 1.2280 -0.7025
H -0.9520 -0.5496 2.6769
H -3.0072 -2.4145 -2.8053
C -1.9779 -2.0746 -2.9502
C -0.8389 -2.5953 2.0257
H 0.1147 1.0247 1.6216
O 2.0271 -1.0068 -0.7993
C 2.8295 3.1797 2.8369
C 0.3486 3.8230 1.0814
O -1.4011 0.5796 0.2754
C -1.0466 -3.2721 -2.8353
C -0.9117 -3.4631 0.9500
H -1.2197 -3.9814 -3.6450
C 1.2018 2.5250 -0.4054
H -1.9245 -1.6312 -3.9447
C 1.7847 3.3553 0.7581
C -1.6312 -1.0237 -1.9031
H 1.4127 -1.7078 -0.5483
C -0.2141 2.6468 0.2416
H -0.5383 -4.7529 -1.3359
H -0.6404 -2.9750 3.0182
H -2.4247 -0.2804 -1.8261
O 2.3034 2.4817 1.7289
H -2.2508 -4.4238 -1.4880
H 3.1963 2.4364 3.5383
C -1.1825 -2.9813 -0.3366
C -1.0129 -1.2257 1.8370
H -0.9984 2.9106 -0.4657
C -0.7134 1.5077 1.1051
C -1.3703 -1.6132 -0.5400
H 2.5232 4.1188 0.4993

COC(=O)C/C=C/c1cccc(C(=O)OC)c1, C13H14O4:

Rotational constants (GHz): 1.574, 0.135, 0.127

31
C13H14O4
H 3.4047 -1.6703 0.5893
C 0.5767 -1.4120 2.4253
H -0.5447 -3.3148 5.7587
C -1.3931 1.0439 -2.9547
O 0.8509 -2.3432 4.5686
H 0.4813 -0.0085 -2.5021
H -1.8159 0.3314 -3.6697
H -2.2314 1.4716 -2.4076
H -1.5719 0.5862 -0.3138
H 1.1205 -3.1637 6.3869
C -0.2308 -0.7698 1.4893
H -0.5874 3.5384 -5.9836
H 2.5123 -2.2408 2.8333
C -0.6448 0.2089 -0.7342
C -0.0148 -1.7194 3.7539
C 1.5772 -0.7871 -0.0874
C 1.8894 -1.7459 2.1043
O -1.1451 -1.4461 4.0765
C 0.3186 -2.6623 5.8577
C 0.2512 -0.4562 0.2198
C -0.7401 2.1235 -3.7836
O -1.6613 2.9473 -4.3067
H 1.9852 -0.5307 -1.0551
C -0.4256 0.3639 -2.0431
O 0.4420 2.2316 -3.9843
C -1.1267 3.9761 -5.1479
C 2.3830 -1.4263 0.8432
H -0.4510 4.6117 -4.5822
H -1.2465 -0.5219 1.7672
H -1.9832 4.5406 -5.4968
H 0.0211 -1.7561 6.3786